Effects of one substituent, calculated (gas phase, 298.15 K, ±0.02 eV)

Bond dissociation enthalpy

substituent	molecule	product	bond dissociation enthalpy (eV)
phenyl	O=CC(O)C(=O)OCc1ccccc1	O=CC(O)C(=O)O[CH]c1ccccc1 + [H]	3.785
methylthio	CSCOC(=O)C(O)C=O	CS[CH]OC(=O)C(O)C=O + [H]	4.116
carbamoyl	NC(=O)COC(=O)C(O)C=O	NC(=O)[CH]OC(=O)C(O)C=O + [H]	4.138
dimethylamino	CN(C)COC(=O)C(O)C=O	CN(C)[CH]OC(=O)C(O)C=O + [H]	4.175
ethyl	CCCOC(=O)C(O)C=O	CC[CH]OC(=O)C(O)C=O + [H]	4.295
chloro	O=CC(O)C(=O)OCCl	O=CC(O)C(=O)O[CH]Cl + [H]	4.297
H	COC(=O)C(O)C=O	[CH2]OC(=O)C(O)C=O + [H]	4.337
trifluoromethyl	O=CC(O)C(=O)OCC(F)(F)F	O=CC(O)C(=O)O[CH]C(F)(F)F + [H]	4.361

Deprotonation enthalpy

substituent	molecule	product	deprotonation enthalpy (eV)
chloro	CN(C)C(O)C(=O)OCCl	CN(C)[C-](O)C(=O)OCCl	15.640
trifluoromethyl	CN(C)C(O)C(=O)OCC(F)(F)F	CN(C)[C-](O)C(=O)OCC(F)(F)F	15.717
hydroxy	CN(C)C(O)C(=O)OCO	CN(C)[C-](O)C(=O)OCO	15.731
acetoxy	CC(=O)OCOC(=O)C(O)N(C)C	CC(=O)OCOC(=O)[C-](O)N(C)C	15.738
mercapto	CN(C)C(O)C(=O)OCS	CN(C)[C-](O)C(=O)OCS	15.834
ethynyl	C#CCOC(=O)C(O)N(C)C	C#CCOC(=O)[C-](O)N(C)C	15.993
ethyl	CCCOC(=O)C(O)N(C)C	CCCOC(=O)[C-](O)N(C)C	16.125
tert-butyl	CN(C)C(O)C(=O)OCC(C)(C)C	CN(C)[C-](O)C(=O)OCC(C)(C)C	16.139

Proton affinity

substituent	molecule	product	proton affinity (eV)
trifluoromethyl	O=C(C[N+](=O)[O-])NCC(F)(F)F	O=[N+]([O-])CC(=[OH+])NCC(F)(F)F	8.458
bromo	O=C(C[N+](=O)[O-])NCBr	O=[N+]([O-])CC(=[OH+])NCBr	8.491
methylsulfonyl	CS(=O)(=O)CNC(=O)C[N+](=O)[O-]	CS(=O)(=O)CNC(=[OH+])C[N+](=O)[O-]	8.582
ethynyl	C#CCNC(=O)C[N+](=O)[O-]	C#CCNC(=[OH+])C[N+](=O)[O-]	8.741
acetyl	CC(=O)CNC(=O)C[N+](=O)[O-]	CC(=O)CNC(=[OH+])C[N+](=O)[O-]	8.935
phenyl	O=C(C[N+](=O)[O-])NCc1ccccc1	O=[N+]([O-])CC(=[OH+])NCc1ccccc1	8.941
cyclopropyl	O=C(C[N+](=O)[O-])NCC1CC1	O=[N+]([O-])CC(=[OH+])NCC1CC1	8.953
methoxycarbonyl	COC(=O)CNC(=O)C[N+](=O)[O-]	COC(=O)CNC(=[OH+])C[N+](=O)[O-]	9.027